# Vibrations of CC#C/C=C\[C@@H](O)c1ccccc1, C12H12O (computed, isolated molecules, harmonic)

Vibrational wavenumbers, cm⁻¹: 8, 20, 24, 74, 95, 158, 212, 232, 258, 298, 345, 358, 376, 409, 426, 509, 549, 606, 626, 660, 710, 748, 765, 782, 862, 865, 936, 986, 992, 1006, 1017, 1047, 1053, 1056, 1058, 1083, 1112, 1163, 1172, 1195, 1208, 1231, 1250, 1327, 1340, 1358, 1415, 1419, 1430, 1485, 1491, 1491, 1533, 1634, 1654, 1665, 2294, 3030, 3048, 3121, 3125, 3165, 3166, 3181, 3183, 3192, 3204, 3220, 3841
Zero-point energy: 128.0 kcal/mol
Entropy at 298.15 K (vibrations below 60 cm^-1 counted as 60): 476.3 J/(mol K)
Rotational constants (GHz): 1.317, 0.439, 0.370